**Reaction thermochemistry, calculated (gas phase, 298.15 K, ±2 kJ/mol)**

| reaction | type | ΔH (kJ/mol) | ΔG (kJ/mol) |
| --- | --- | --- | --- |
| OCC#CCCO -> C=CC#CCO + O | loss of water | 34 | -13 |
| OCC#CCCO -> O=CC#CCCO + [H][H] | loss of hydrogen from the alcohol | 76 | 39 |
| OCC#CCCO + C -> C#CCCO + CCO | exchange of groups with methane | 16 | 11 |
| OCC#CCCO + [H][H] -> OCC=CCCO | hydrogenation of the C#C bond to C=C | -169 | -125 |
| [N-]=[N+]=NC(=O)CB(O)O + [H][H] -> NC(=O)CB(O)O + N#N | reduction of the azide with hydrogen | -367 | -376 |
| [N-]=[N+]=NC(=O)CB(O)O + ClCl -> [N-]=[N+]=NC(=O)C(Cl)B(O)O + Cl | chlorination of a saturated carbon | -102 | -99 |
| [N-]=[N+]=NC(=O)CB(O)O + C -> CB(O)O + CC(=O)N=[N+]=[N-] | exchange of groups with methane | 10 | -5 |
| [N-]=[N+]=NC(=O)CB(O)O + C -> CCB(O)O + [N-]=[N+]=NC=O | exchange of groups with methane | 54 | 42 |
| C=CCC(=C=O)CCl + C=CC=C -> O=C=C(CCl)CC1CC=CCC1 | Diels-Alder reaction with 1,3-butadiene | -167 | -103 |
| C=CCC(=C=O)CCl + C -> C=CCC=C=O + CCCl | exchange of groups with methane | 15 | 7 |
| C=CCC(=C=O)CCl + BrBr -> O=C=C(CCl)CC(Br)CBr | addition of bromine to the C=C bond | -122 | -71 |
| C=CCC(=C=O)CCl + C -> C=CCC(C)=C=O + CCl | exchange of groups with methane | 20 | 13 |